Computed enthalpies of homolysis (isolated molecules, 298.15 K, from a machine-learned potential, ±0.02 eV)

CSc1cccnc1N:

{"bond": "C-S", "radicals_formed": "methyl radical ([CH3]) + Nc1ncccc1[S]", "enthalpy_of_homolysis_ev": 2.735}
{"bond": "C-S", "radicals_formed": "C[S] + Nc1[c]cccn1", "enthalpy_of_homolysis_ev": 3.832}
{"bond": "C-N", "radicals_formed": "CSc1[c]nccc1 + amino radical ([NH2])", "enthalpy_of_homolysis_ev": 4.603}
{"bond": "C-H", "radicals_formed": "[CH2]Sc1cccnc1N + hydrogen atom ([H])", "enthalpy_of_homolysis_ev": 4.130}
{"bond": "C-H", "radicals_formed": "CSc1[c]ccnc1N + hydrogen atom ([H])", "enthalpy_of_homolysis_ev": 4.891}
{"bond": "C-H", "radicals_formed": "CSc1c[c]cnc1N + hydrogen atom ([H])", "enthalpy_of_homolysis_ev": 4.955}
{"bond": "C-H", "radicals_formed": "CSc1cc[c]nc1N + hydrogen atom ([H])", "enthalpy_of_homolysis_ev": 4.664}
{"bond": "N-H", "radicals_formed": "CSc1cccnc1[NH] + hydrogen atom ([H])", "enthalpy_of_homolysis_ev": 4.169}

CC(C)(C)COC(=O)c1cccc(S(C)(=O)=O)c1:

{"bond": "C-C", "radicals_formed": "methyl radical ([CH3]) + C[C](C)COC(=O)c1cccc(S(C)(=O)=O)c1", "enthalpy_of_homolysis_ev": 3.827}
{"bond": "C-C", "radicals_formed": "tert-butyl radical (C[C](C)C) + [CH2]OC(=O)c1cccc(S(C)(=O)=O)c1", "enthalpy_of_homolysis_ev": 3.826}
{"bond": "C-O", "radicals_formed": "[CH2]C(C)(C)C + CS(=O)(=O)c1cccc(C([O])=O)c1", "enthalpy_of_homolysis_ev": 4.018}
{"bond": "C-O", "radicals_formed": "CC(C)(C)C[O] + CS(=O)(=O)c1cccc([C]=O)c1", "enthalpy_of_homolysis_ev": 4.395}
{"bond": "C-C", "radicals_formed": "CC(C)(C)CO[C]=O + CS(=O)(=O)c1c[c]ccc1", "enthalpy_of_homolysis_ev": 4.670}
{"bond": "C-S", "radicals_formed": "CC(C)(C)COC(=O)c1c[c]ccc1 + C[S](=O)=O", "enthalpy_of_homolysis_ev": 3.590}
{"bond": "C-S", "radicals_formed": "CC(C)(C)COC(=O)c1cccc([S](=O)=O)c1 + methyl radical ([CH3])", "enthalpy_of_homolysis_ev": 3.122}
{"bond": "C-H", "radicals_formed": "[CH2]C(C)(C)COC(=O)c1cccc(S(C)(=O)=O)c1 + hydrogen atom ([H])", "enthalpy_of_homolysis_ev": 4.460}
{"bond": "C-H", "radicals_formed": "CC(C)(C)[CH]OC(=O)c1cccc(S(C)(=O)=O)c1 + hydrogen atom ([H])", "enthalpy_of_homolysis_ev": 4.282}
{"bond": "C-H", "radicals_formed": "CC(C)(C)COC(=O)c1[c]ccc(S(C)(=O)=O)c1 + hydrogen atom ([H])", "enthalpy_of_homolysis_ev": 4.965}
{"bond": "C-H", "radicals_formed": "CC(C)(C)COC(=O)c1c[c]cc(S(C)(=O)=O)c1 + hydrogen atom ([H])", "enthalpy_of_homolysis_ev": 4.921}
{"bond": "C-H", "radicals_formed": "CC(C)(C)COC(=O)c1cc[c]c(S(C)(=O)=O)c1 + hydrogen atom ([H])", "enthalpy_of_homolysis_ev": 4.969}
{"bond": "C-H", "radicals_formed": "[CH2]S(=O)(=O)c1cccc(C(=O)OCC(C)(C)C)c1 + hydrogen atom ([H])", "enthalpy_of_homolysis_ev": 4.525}
{"bond": "C-H", "radicals_formed": "CC(C)(C)COC(=O)c1[c]c(S(C)(=O)=O)ccc1 + hydrogen atom ([H])", "enthalpy_of_homolysis_ev": 4.994}